Isomers (computed, gas phase, 298.15 K)

C16H11N3O (±0.9 kcal/mol):

isomer: enthalpy above the lowest of these (kcal/mol)
c1ccc2cc(Oc3ccc4nn[nH]c4c3)ccc2c1: 3.4
N#Cc1cc([C@H](O)c2ccccc2)cc2ccnnc12: 13.2
c1ccc2c(c1)ccc1c(Oc3cn[nH]n3)cccc12: 0.0
C(#Cc1ccnnc1Cc1ccccc1)c1cocn1: 53.6

C12H17NOS (±0.7 kcal/mol):

CSCC(=O)N(C)CCc1ccccc1: 13.4
CO/C(CC1CCC1)=N/Cc1cccs1: 52.7
CC(C)(C)CC(=O)Nc1cccc(S)c1: 0.0
CC(C)(C)COC(=S)Cc1ccncc1: 22.5

C7H9F4N (±0.5 kcal/mol):

C=C[C@H](N/C=C/C(F)F)C(F)F: 6.4
C=C[C@H](N/C=C/CF)C(F)(F)F: 3.2
C=C[C@H](CF)N/C=C/C(F)(F)F: 0.0

C14H24O3 (±0.3 kcal/mol):

CCO[C@]12CC[C@@H](C)CC[C@H]1[C@H](C(=O)O)CC2: 1.1
CCO[C@]12CC[C@H](C)CC[C@@H]1[C@@H](C(=O)O)CC2: 0.3
CCO[C@]12CC[C@H](C)CC[C@H]1[C@H](C(=O)O)CC2: 0.0
CCO[C@]12CC[C@H](C)CC[C@@H]1[C@H](C(=O)O)CC2: 1.0